# Enthalpies of isomers, calculated (isolated molecules, 298.15 K)

## C13H11N7O3S (±0.04 eV)

| isomer | ΔH relative to the lowest isomer listed (eV) |
| --- | --- |
| COc1nnc2nnccc2c1S[C@@H]1C[C@H]1NC(=O)c1nnco1 | 3.708 |
| O=C(CNOCC(=O)c1cnc2cccnc2c1)Nc1nnsn1 | 1.954 |
| O=C(O)c1cnnc(CNc2ccnc([C@@H](O)c3nncs3)c2)n1 | 1.132 |
| NC(=O)c1ccc(Cc2cnno2)c(NC(=O)Nc2ccns2)n1 | 0.000 |

## C9H13NO (±0.009 eV)

| isomer | ΔH relative to the lowest isomer listed (eV) |
| --- | --- |
| CC[C@H]1C=C[C@H](C(N)=O)C=C1 | 0.015 |
| CC[C@H]1C=C[C@@H](C(N)=O)C=C1 | 0.000 |

## C7H9NO2S (±0.009 eV)

| isomer | ΔH relative to the lowest isomer listed (eV) |
| --- | --- |
| CC#C/C=C\C=N/S(C)(=O)=O | 0.130 |
| CC#C/C=C/C=N\S(C)(=O)=O | 0.118 |
| CC#C/C=C\C=N\S(C)(=O)=O | 0.007 |
| CC#C/C=C/C=N/S(C)(=O)=O | 0.000 |

## C15H17NO2 (±0.03 eV)

| isomer | ΔH relative to the lowest isomer listed (eV) |
| --- | --- |
| O=[N+]([O-])c1ccc(/C=C(/C2CCC2)C2CC2)cc1 | 5.058 |
| O=[N+]([O-])c1ccc(/C=C/[C@@H]2C[C@H]2C2CCC2)cc1 | 4.967 |
| CC#C[C@H]1CC[C@@H](c2ccc([N+](=O)[O-])cc2)CC1 | 4.155 |
| C=C[C@@H](CCO)OC/C=C\c1ccc(C#N)cc1 | 2.292 |
| CC(C)(C)[C@@H]1C(=O)OC[C@H]1c1ccc(C#N)cc1 | 0.051 |
| COC(=O)[C@H]1CC[C@H](c2ccc(C#N)cc2)CC1 | 0.000 |

## C9H15NO3 (±0.01 eV)

| isomer | ΔH relative to the lowest isomer listed (eV) |
| --- | --- |
| N[C@@H]1C[C@H]2CC[C@@H]2C[C@@H](C(=O)O)O1 | 0.104 |
| N[C@@H]1C[C@@H]2CC[C@@H]2C[C@@H](C(=O)O)O1 | 0.063 |
| N[C@@H]1C[C@@H]2CC[C@H]2C[C@@H](C(=O)O)O1 | 0.054 |
| N[C@@H]1C[C@@H]2CC[C@H]2C[C@H](C(=O)O)O1 | 0.000 |

## C10H10O3 (±0.01 eV)

| isomer | ΔH relative to the lowest isomer listed (eV) |
| --- | --- |
| O=C(O)/C=C\OCc1ccccc1 | 0.186 |
| O=C(O)/C=C/OCc1ccccc1 | 0.000 |